Geometry and vibrations, calculated (isolated molecules, Å, at the energy minimum):

**O/N=C/Cc1ccccc1, C8H9NO**

Harmonic vibrations (cm^-1): 27, 58, 131, 230, 272, 333, 349, 396, 410, 469, 582, 601, 629, 711, 762, 819, 861, 882, 929, 961, 990, 996, 1006, 1019, 1050, 1095, 1110, 1173, 1200, 1223, 1226, 1279, 1314, 1341, 1368, 1439, 1478, 1489, 1533, 1634, 1654, 1703, 3049, 3101, 3123, 3172, 3175, 3187, 3197, 3208, 3845
Zero-point energy: 4.202 eV
Entropy at 298.15 K (vibrations below 60 cm^-1 counted as 60): 394.8 J/(mol K)
Rotational constants (GHz): 3.515, 0.660, 0.590

19
O/N=C/Cc1ccccc1
C 1.88 0.88 1.03
H 0.31 -0.42 1.71
C 2.02 1.21 -1.34
H -3.95 -1.31 2.30
C 0.31 -0.24 -0.43
O -3.68 -0.70 1.61
C -2.08 -0.67 0.10
C -0.86 -1.17 -0.61
H 2.49 1.67 -2.20
H -0.63 -2.16 -0.23
C 0.93 0.36 -1.52
C 2.50 1.47 -0.07
N -2.56 -1.35 1.06
H 2.25 1.08 2.03
H 3.34 2.13 0.08
H 0.56 0.16 -2.52
H -1.09 -1.26 -1.67
H -2.52 0.28 -0.18
C 0.79 0.03 0.85

**O/N=C/OC(F)(F)F, C2H2F3NO2**

Harmonic vibrations (cm^-1): 27, 82, 147, 307, 354, 357, 391, 452, 515, 625, 668, 708, 902, 915, 1035, 1198, 1220, 1269, 1314, 1336, 1449, 1731, 3189, 3852
Zero-point energy: 1.490 eV
Entropy at 298.15 K (vibrations below 60 cm^-1 counted as 60): 366.5 J/(mol K)
Rotational constants (GHz): 5.221, 1.042, 1.022

10
O/N=C/OC(F)(F)F
O 1.15 -2.44 -0.35
F 0.49 2.21 0.05
C -0.70 1.60 0.15
H 0.68 -0.16 -0.92
H 1.15 -3.28 0.10
O -0.59 0.37 0.69
C 0.20 -0.51 -0.01
N 0.31 -1.67 0.47
F -1.22 1.57 -1.08
F -1.48 2.31 0.92

**O/N=C/c1ccccc1, C7H7NO**

Harmonic vibrations (cm^-1): 77, 149, 153, 307, 374, 405, 412, 439, 518, 627, 653, 704, 769, 861, 881, 930, 968, 990, 993, 1010, 1017, 1048, 1101, 1174, 1196, 1238, 1290, 1330, 1357, 1447, 1484, 1536, 1625, 1653, 1681, 3120, 3176, 3186, 3196, 3207, 3213, 3843
Zero-point energy: 3.431 eV
Entropy at 298.15 K (vibrations below 60 cm^-1 counted as 60): 363.3 J/(mol K)
Rotational constants (GHz): 5.229, 0.901, 0.768

16
O/N=C/c1ccccc1
H -0.04 1.40 -3.29
C -0.15 -0.12 0.27
H 2.07 0.88 -2.09
H 1.99 -0.09 0.18
H -1.22 -0.88 2.04
C -0.24 -0.69 1.62
C 1.08 0.14 -0.35
H -2.22 0.94 -2.21
H 1.32 -1.65 3.94
C 1.11 0.68 -1.62
C -0.07 0.97 -2.30
N 0.81 -0.96 2.29
O 0.46 -1.49 3.54
C -1.33 0.17 -0.41
C -1.29 0.72 -1.69
H -2.28 -0.03 0.07

**O/N=C\c1ccccc1, C7H7NO**

Harmonic vibrations (cm^-1): 38, 167, 216, 314, 392, 409, 463, 480, 594, 626, 703, 732, 772, 854, 859, 912, 948, 950, 994, 1011, 1017, 1053, 1109, 1176, 1208, 1214, 1324, 1356, 1366, 1402, 1485, 1530, 1625, 1649, 1693, 3163, 3176, 3186, 3198, 3209, 3266, 3842
Zero-point energy: 3.452 eV
Entropy at 298.15 K (vibrations below 60 cm^-1 counted as 60): 358.7 J/(mol K)
Rotational constants (GHz): 4.168, 1.114, 0.879

16
O/N=C\c1ccccc1
H 2.18 -0.68 1.75
H -1.38 -1.10 -1.63
O -0.47 2.94 0.61
C -1.27 1.32 -0.71
C 0.17 -2.11 -0.57
N -1.38 2.55 -0.37
H -0.69 3.86 0.73
C 1.40 -0.77 1.00
H -0.01 -3.06 -1.05
C 0.63 0.34 0.69
H 0.81 1.28 1.17
C 1.18 -2.00 0.38
H -1.99 1.05 -1.47
H 1.79 -2.85 0.64
C -0.39 0.23 -0.27
C -0.60 -1.01 -0.89

**O/N=C\c1ccncc1, C6H6N2O**

Harmonic vibrations (cm^-1): 36, 167, 214, 315, 383, 395, 474, 478, 605, 675, 736, 753, 828, 862, 888, 921, 958, 986, 1008, 1009, 1097, 1115, 1210, 1247, 1267, 1352, 1368, 1404, 1445, 1529, 1598, 1642, 1692, 3171, 3175, 3179, 3194, 3270, 3838
Zero-point energy: 3.130 eV
Entropy at 298.15 K (vibrations below 60 cm^-1 counted as 60): 357.4 J/(mol K)
Rotational constants (GHz): 4.331, 1.114, 0.886

15
O/N=C\c1ccncc1
H 0.98 -0.64 -1.47
C 0.09 0.15 0.33
C -2.32 0.04 0.28
C 1.28 0.55 1.09
H 1.09 0.99 2.06
H -3.28 0.22 0.74
C 0.07 -0.43 -0.94
C -1.15 0.39 0.94
N -2.34 -0.52 -0.94
H 3.77 -0.06 -0.42
O 2.81 -0.09 -0.40
C -1.16 -0.74 -1.51
H -1.19 -1.19 -2.50
H -1.20 0.84 1.92
N 2.53 0.48 0.84